Enthalpies of homolysis, computed (gas phase, 298.15 K, from a machine-learned potential, ±0.02 eV)

CC(=O)Nc1ccccc1C(F)(F)F:

bond	radicals formed	enthalpy of homolysis (eV)
C-F	CC(=O)Nc1ccccc1[C](F)F + [F] (fluorine atom)	5.108
C-H	CC(=O)Nc1cc[c]cc1C(F)(F)F + [H] (hydrogen atom)	4.948
C-H	CC(=O)Nc1ccc[c]c1C(F)(F)F + [H] (hydrogen atom)	4.824
C-H	CC(=O)Nc1[c]cccc1C(F)(F)F + [H] (hydrogen atom)	4.788
C-H	CC(=O)Nc1c[c]ccc1C(F)(F)F + [H] (hydrogen atom)	4.785
C-N	CC([NH])=O + FC(F)(F)c1[c]cccc1	4.666
C-C	CC(=O)Nc1[c]cccc1 + F[C](F)F	4.657
C-H	[CH2]C(=O)Nc1ccccc1C(F)(F)F + [H] (hydrogen atom)	4.249
N-H	CC(=O)[N]c1ccccc1C(F)(F)F + [H] (hydrogen atom)	4.168
C-C	[CH3] (methyl radical) + O=[C]Nc1ccccc1C(F)(F)F	3.737
C-N	C[C]=O (acetyl radical) + [NH]c1ccccc1C(F)(F)F	3.543

CC(=O)Nc1ccccc1C1CC1:

bond	radicals formed	enthalpy of homolysis (eV)
C-C	CC(=O)Nc1[c]cccc1 + [CH]1CC1	4.916
C-H	CC(=O)Nc1cc[c]cc1C1CC1 + [H] (hydrogen atom)	4.909
C-H	CC(=O)Nc1[c]cccc1C1CC1 + [H] (hydrogen atom)	4.906
C-H	CC(=O)Nc1c[c]ccc1C1CC1 + [H] (hydrogen atom)	4.887
C-H	CC(=O)Nc1ccc[c]c1C1CC1 + [H] (hydrogen atom)	4.885
C-N	CC([NH])=O + [c]1ccccc1C1CC1	4.751
C-H	CC(=O)Nc1ccccc1C1[CH]C1 + [H] (hydrogen atom)	4.720
C-H	[CH2]C(=O)Nc1ccccc1C1CC1 + [H] (hydrogen atom)	4.243
C-H	CC(=O)Nc1ccccc1[C]1CC1 + [H] (hydrogen atom)	4.189
N-H	CC(=O)[N]c1ccccc1C1CC1 + [H] (hydrogen atom)	4.153
C-C	[CH3] (methyl radical) + O=[C]Nc1ccccc1C1CC1	3.802
C-N	C[C]=O (acetyl radical) + [NH]c1ccccc1C1CC1	3.581

CC(=O)Nc1ccccc1CN:

bond	radicals formed	enthalpy of homolysis (eV)
C-H	CC(=O)Nc1cc[c]cc1CN + [H] (hydrogen atom)	4.912
C-N	CC([NH])=O + NCc1[c]cccc1	4.908
C-H	CC(=O)Nc1[c]cccc1CN + [H] (hydrogen atom)	4.907
C-H	CC(=O)Nc1c[c]ccc1CN + [H] (hydrogen atom)	4.882
C-H	CC(=O)Nc1ccc[c]c1CN + [H] (hydrogen atom)	4.874
N-H	CC(=O)Nc1ccccc1C[NH] + [H] (hydrogen atom)	4.422
C-C	CC(=O)Nc1[c]cccc1 + [CH2]N	4.301
N-H	CC(=O)[N]c1ccccc1CN + [H] (hydrogen atom)	4.252
C-H	[CH2]C(=O)Nc1ccccc1CN + [H] (hydrogen atom)	4.238
C-C	[CH3] (methyl radical) + NCc1ccccc1N[C]=O	3.803
C-H	CC(=O)Nc1ccccc1[CH]N + [H] (hydrogen atom)	3.712
C-N	C[C]=O (acetyl radical) + [NH]c1ccccc1CN	3.670
C-N	[CH2]c1ccccc1NC(C)=O + [NH2] (amino radical)	3.354

CC(=O)Nc1ccccc1Cc1ccccc1:

bond	radicals formed	enthalpy of homolysis (eV)
C-H	CC(=O)Nc1cc[c]cc1Cc1ccccc1 + [H] (hydrogen atom)	4.910
C-H	CC(=O)Nc1[c]cccc1Cc1ccccc1 + [H] (hydrogen atom)	4.904
C-H	CC(=O)Nc1ccccc1Cc1cc[c]cc1 + [H] (hydrogen atom)	4.902
C-H	CC(=O)Nc1c[c]ccc1Cc1ccccc1 + [H] (hydrogen atom)	4.889
C-H	CC(=O)Nc1ccccc1Cc1c[c]ccc1 + [H] (hydrogen atom)	4.884
C-H	CC(=O)Nc1ccccc1Cc1[c]cccc1 + [H] (hydrogen atom)	4.879
C-H	CC(=O)Nc1ccc[c]c1Cc1ccccc1 + [H] (hydrogen atom)	4.877
C-N	CC([NH])=O + [c]1ccccc1Cc1ccccc1	4.828
C-H	[CH2]C(=O)Nc1ccccc1Cc1ccccc1 + [H] (hydrogen atom)	4.244
N-H	CC(=O)[N]c1ccccc1Cc1ccccc1 + [H] (hydrogen atom)	4.172
C-C	[CH2]c1ccccc1NC(C)=O + [c]1ccccc1 (phenyl radical)	4.019
C-C	CC(=O)Nc1[c]cccc1 + [CH2]c1ccccc1 (benzyl radical)	4.015
C-C	[CH3] (methyl radical) + O=[C]Nc1ccccc1Cc1ccccc1	3.824
C-H	CC(=O)Nc1ccccc1[CH]c1ccccc1 + [H] (hydrogen atom)	3.679
C-N	C[C]=O (acetyl radical) + [NH]c1ccccc1Cc1ccccc1	3.607

CC(=O)Nc1ccccc1F:

bond	radicals formed	enthalpy of homolysis (eV)
C-F	CC(=O)Nc1[c]cccc1 + [F] (fluorine atom)	5.495
C-H	CC(=O)Nc1ccc[c]c1F + [H] (hydrogen atom)	4.996
C-H	CC(=O)Nc1[c]cccc1F + [H] (hydrogen atom)	4.929
C-H	CC(=O)Nc1cc[c]cc1F + [H] (hydrogen atom)	4.928
C-H	CC(=O)Nc1c[c]ccc1F + [H] (hydrogen atom)	4.916
C-N	CC([NH])=O + Fc1[c]cccc1	4.854
N-H	CC(=O)[N]c1ccccc1F + [H] (hydrogen atom)	4.273
C-H	[CH2]C(=O)Nc1ccccc1F + [H] (hydrogen atom)	4.247
C-C	[CH3] (methyl radical) + O=[C]Nc1ccccc1F	3.840
C-N	C[C]=O (acetyl radical) + [NH]c1ccccc1F	3.600

CC(=O)Nc1ccccc1N(C)C:

bond	radicals formed	enthalpy of homolysis (eV)
C-H	CC(=O)Nc1[c]cccc1N(C)C + [H] (hydrogen atom)	4.921
C-H	CC(=O)Nc1c[c]ccc1N(C)C + [H] (hydrogen atom)	4.896
C-H	CC(=O)Nc1cc[c]cc1N(C)C + [H] (hydrogen atom)	4.895
C-H	CC(=O)Nc1ccc[c]c1N(C)C + [H] (hydrogen atom)	4.868
C-N	CC([NH])=O + CN(C)c1[c]cccc1	4.747
C-H	[CH2]C(=O)Nc1ccccc1N(C)C + [H] (hydrogen atom)	4.252
C-N	CC(=O)Nc1[c]cccc1 + C[N]C	4.159
N-H	CC(=O)[N]c1ccccc1N(C)C + [H] (hydrogen atom)	4.126
C-H	[CH2]N(C)c1ccccc1NC(C)=O + [H] (hydrogen atom)	4.028
C-C	[CH3] (methyl radical) + CN(C)c1ccccc1N[C]=O	3.808
C-N	C[C]=O (acetyl radical) + CN(C)c1ccccc1[NH]	3.593
C-N	C[N]c1ccccc1NC(C)=O + [CH3] (methyl radical)	2.786

CC(=O)Nc1ccccc1OC(C)=O:

bond	radicals formed	enthalpy of homolysis (eV)
C-H	CC(=O)Nc1ccc[c]c1OC(C)=O + [H] (hydrogen atom)	4.933
C-H	CC(=O)Nc1[c]cccc1OC(C)=O + [H] (hydrogen atom)	4.925
C-H	CC(=O)Nc1cc[c]cc1OC(C)=O + [H] (hydrogen atom)	4.924
C-H	CC(=O)Nc1c[c]ccc1OC(C)=O + [H] (hydrogen atom)	4.905
C-N	CC([NH])=O + CC(=O)Oc1[c]cccc1	4.808
C-H	[CH2]C(=O)Oc1ccccc1NC(C)=O + [H] (hydrogen atom)	4.360
C-O	CC(=O)Nc1[c]cccc1 + CC([O])=O	4.346
C-H	[CH2]C(=O)Nc1ccccc1OC(C)=O + [H] (hydrogen atom)	4.246
N-H	CC(=O)[N]c1ccccc1OC(C)=O + [H] (hydrogen atom)	4.149
C-C	CC(=O)Nc1ccccc1O[C]=O + [CH3] (methyl radical)	4.030
C-C	[CH3] (methyl radical) + CC(=O)Oc1ccccc1N[C]=O	3.820
C-N	C[C]=O (acetyl radical) + CC(=O)Oc1ccccc1[NH]	3.593
C-O	CC(=O)Nc1ccccc1[O] + C[C]=O (acetyl radical)	2.918

CC(=O)Nc1ccccc1S(C)(=O)=O:

bond	radicals formed	enthalpy of homolysis (eV)
C-H	CC(=O)Nc1ccc[c]c1S(C)(=O)=O + [H] (hydrogen atom)	4.966
C-N	CC([NH])=O + CS(=O)(=O)c1[c]cccc1	4.943
C-H	CC(=O)Nc1cc[c]cc1S(C)(=O)=O + [H] (hydrogen atom)	4.939
C-H	CC(=O)Nc1[c]cccc1S(C)(=O)=O + [H] (hydrogen atom)	4.900
C-H	CC(=O)Nc1c[c]ccc1S(C)(=O)=O + [H] (hydrogen atom)	4.890
C-H	[CH2]S(=O)(=O)c1ccccc1NC(C)=O + [H] (hydrogen atom)	4.533
N-H	CC(=O)[N]c1ccccc1S(C)(=O)=O + [H] (hydrogen atom)	4.396
C-H	[CH2]C(=O)Nc1ccccc1S(C)(=O)=O + [H] (hydrogen atom)	4.241
C-C	[CH3] (methyl radical) + CS(=O)(=O)c1ccccc1N[C]=O	3.864
C-N	C[C]=O (acetyl radical) + CS(=O)(=O)c1ccccc1[NH]	3.781
C-S	CC(=O)Nc1[c]cccc1 + C[S](=O)=O	3.724
C-S	CC(=O)Nc1ccccc1[S](=O)=O + [CH3] (methyl radical)	3.170